Bond lengths and angles, calculated (gas phase, atoms numbered as in the SMILES, hydrogens last)

**COCC(=O)SCC(C)=O**

bond: length (Å)
C1-O2: 1.420
O2-C3: 1.398
C3-C4: 1.520
C4=O5: 1.208
C4-S6: 1.770
S6-C7: 1.792
C7-C8: 1.526
C8-C9: 1.503
C8=O10: 1.207
C1-H11: 1.092
C1-H12: 1.085
C1-H13: 1.093
C3-H14: 1.094
C3-H15: 1.090
C7-H16: 1.092
C7-H17: 1.088
C9-H18: 1.091
C9-H19: 1.090
C9-H20: 1.085

angle: value (degrees)
C1-O2-C3: 112.0
O2-C3-C4: 113.2
C3-C4-O5: 122.8
C3-C4-S6: 113.9
O5-C4-S6: 123.3
C4-S6-C7: 95.5
S6-C7-C8: 113.4
C7-C8-C9: 114.8
C7-C8-O10: 122.2
C9-C8-O10: 122.9

**COC(=O)Oc1onc(Cl)c1F**

bond: length (Å)
C1-O2: 1.438
O2-C3: 1.315
C3=O4: 1.193
C3-O5: 1.374
O5-C6: 1.344
C6:O7: 1.337
O7:N8: 1.397
N8:C9: 1.308
C9-Cl10: 1.693
C9:C11: 1.414
C11-F12: 1.318
C11:C6: 1.349
C1-H13: 1.083
C1-H14: 1.086
C1-H15: 1.086

angle: value (degrees)
C1-O2-C3: 113.5
O2-C3-O4: 128.6
O2-C3-O5: 106.7
O4-C3-O5: 124.7
C3-O5-C6: 114.5
O5-C6-O7: 117.3
O5-C6-C11: 132.4
O7-C6-C11: 110.2
C6-O7-N8: 109.0
O7-N8-C9: 105.2
N8-C9-Cl10: 121.5
N8-C9-C11: 111.9
Cl10-C9-C11: 126.6
C9-C11-F12: 127.6

**C=C[C@@]1(CCO)O[C@@H]2O[C@@H]2[C@@](F)(OC(F)(F)F)[C@@]1(O)NCC(C)=O**

bond: length (Å)
C1=C2: 1.330
C2-C3: 1.507
C3-C4: 1.529
C4-C5: 1.521
C5-O6: 1.421
C3-O7: 1.440
O7-C8: 1.363
C8-O9: 1.430
O9-C10: 1.439
C10-C11: 1.505
C11-F12: 1.367
C11-O13: 1.412
O13-C14: 1.354
C14-F15: 1.326
C14-F16: 1.334
C14-F17: 1.319
C11-C18: 1.567
C18-O19: 1.398
C18-N20: 1.431
N20-C21: 1.451
C21-C22: 1.513
C22-C23: 1.503
C22=O24: 1.212
C18-C3: 1.568
C10-C8: 1.460
C1-H25: 1.080
C1-H26: 1.081
C2-H27: 1.083
C4-H28: 1.091
C4-H29: 1.088
C5-H30: 1.087
C5-H31: 1.091
O6-H32: 0.959
C8-H33: 1.081
C10-H34: 1.082
O19-H35: 0.967
N20-H36: 1.013
C21-H37: 1.092
C21-H38: 1.093
C23-H39: 1.089
C23-H40: 1.085
C23-H41: 1.091

angle: value (degrees)
C1-C2-C3: 125.1
C2-C3-C4: 110.2
C2-C3-O7: 110.5
C2-C3-C18: 112.7
C4-C3-O7: 105.3
C4-C3-C18: 109.1
O7-C3-C18: 108.9
C3-C4-C5: 113.8
C4-C5-O6: 110.9
C3-O7-C8: 118.2
O7-C8-O9: 116.5
O7-C8-C10: 123.4
O9-C8-C10: 59.7
C8-O9-C10: 61.2

**C=C[C@@]1(CCO)O[C@@H]2O[C@@H]2[C@](F)(OC(F)(F)F)[C@]1(O)NCC(C)=O**

bond: length (Å)
C1=C2: 1.330
C2-C3: 1.506
C3-C4: 1.542
C4-C5: 1.524
C5-O6: 1.408
C3-O7: 1.447
O7-C8: 1.370
C8-O9: 1.426
O9-C10: 1.431
C10-C11: 1.506
C11-F12: 1.362
C11-O13: 1.418
O13-C14: 1.353
C14-F15: 1.333
C14-F16: 1.327
C14-F17: 1.322
C11-C18: 1.563
C18-O19: 1.400
C18-N20: 1.445
N20-C21: 1.450
C21-C22: 1.508
C22-C23: 1.502
C22=O24: 1.215
C18-C3: 1.564
C10-C8: 1.458
C1-H25: 1.081
C1-H26: 1.080
C2-H27: 1.081
C4-H28: 1.092
C4-H29: 1.088
C5-H30: 1.095
C5-H31: 1.089
O6-H32: 0.965
C8-H33: 1.081
C10-H34: 1.082
O19-H35: 0.979
N20-H36: 1.009
C21-H37: 1.093
C21-H38: 1.095
C23-H39: 1.091
C23-H40: 1.089
C23-H41: 1.085

angle: value (degrees)
C1-C2-C3: 124.0
C2-C3-C4: 109.6
C2-C3-O7: 110.8
C2-C3-C18: 112.0
C4-C3-O7: 102.8
C4-C3-C18: 113.8
O7-C3-C18: 107.4
C3-C4-C5: 118.5
C4-C5-O6: 114.8
C3-O7-C8: 117.5
O7-C8-O9: 117.2
O7-C8-C10: 122.8
O9-C8-C10: 59.5
C8-O9-C10: 61.4

**OCC[C@@H](Cl)c1ccccc1**

bond: length (Å)
O1-C2: 1.424
C2-C3: 1.514
C3-C4: 1.524
C4-Cl5: 1.803
C4-C6: 1.502
C6:C7: 1.392
C7:C8: 1.392
C8:C9: 1.389
C9:C10: 1.393
C10:C11: 1.388
C11:C6: 1.395
O1-H12: 0.958
C2-H13: 1.093
C2-H14: 1.093
C3-H15: 1.090
C3-H16: 1.091
C4-H17: 1.086
C7-H18: 1.082
C8-H19: 1.081
C9-H20: 1.081
C10-H21: 1.081
C11-H22: 1.082

angle: value (degrees)
O1-C2-C3: 107.7
C2-C3-C4: 111.9
C3-C4-Cl5: 108.3
C3-C4-C6: 113.2
Cl5-C4-C6: 110.6
C4-C6-C7: 119.4
C4-C6-C11: 121.3
C7-C6-C11: 119.2
C6-C7-C8: 120.5
C7-C8-C9: 120.0
C8-C9-C10: 119.7
C9-C10-C11: 120.2
C10-C11-C6: 120.3

**Fc1ccc2ccc(Cc3ccccc3)cc2n1**

bond: length (Å)
F1-C2: 1.336
C2:C3: 1.412
C3:C4: 1.366
C4:C5: 1.416
C5:C6: 1.415
C6:C7: 1.369
C7:C8: 1.418
C8-C9: 1.507
C9-C10: 1.510
C10:C11: 1.392
C11:C12: 1.393
C12:C13: 1.389
C13:C14: 1.392
C14:C15: 1.389
C8:C16: 1.374
C16:C17: 1.413
C17:N18: 1.368
N18:C2: 1.287
C17:C5: 1.414
C15:C10: 1.396
C3-H19: 1.079
C4-H20: 1.082
C6-H21: 1.082
C7-H22: 1.082
C9-H23: 1.091
C9-H24: 1.092
C11-H25: 1.083
C12-H26: 1.081
C13-H27: 1.081
C14-H28: 1.081
C15-H29: 1.083
C16-H30: 1.082

angle: value (degrees)
F1-C2-C3: 116.5
F1-C2-N18: 116.7
C3-C2-N18: 126.9
C2-C3-C4: 116.8
C3-C4-C5: 119.5
C4-C5-C6: 123.2
C4-C5-C17: 117.8
C6-C5-C17: 119.0
C5-C6-C7: 120.4
C6-C7-C8: 120.9
C7-C8-C9: 119.3
C7-C8-C16: 119.3
C9-C8-C16: 121.3
C8-C9-C10: 112.8